## Computed proton affinities of COP(=O)(O)OCCF (gas phase, 298.15 K, from a machine-learned potential, ±2 kJ/mol)

ion formed,atom,proton affinity (kJ/mol)
COP(O)(=[OH+])OCCF,O,886.8
C[OH+]P(=O)(O)OCCF,O,785.2
COP(=O)([OH2+])OCCF,O,762.5
COP(=O)(O)[OH+]CCF,O,753.7